Computed geometry (isolated molecules, Å, at the energy minimum):

25
C10H9FN2O3
C 2.34 -0.43 0.48
H -1.10 -2.20 0.26
H -0.83 2.09 0.49
H -1.80 3.76 -1.13
C -1.43 1.77 -0.37
C 1.25 0.22 -0.08
F -0.07 3.01 -1.82
H -3.48 1.79 0.57
O -3.22 -0.97 -0.03
H 1.36 1.23 -0.46
C 2.16 -1.73 0.94
C 0.94 -2.38 0.88
C -2.56 0.01 -0.23
H 0.86 -3.39 1.25
N 3.31 -2.43 1.52
C -1.39 2.81 -1.46
C 0.00 -0.41 -0.16
O 3.14 -3.58 1.90
H -1.94 2.46 -2.34
O 4.37 -1.82 1.59
C -1.15 0.31 -0.79
H -1.13 0.20 -1.88
C -0.14 -1.71 0.32
H 3.31 0.04 0.55
N -2.79 1.35 -0.01

Structure: O=C1N[C@H](CF)[C@H]1c1ccc([N+](=O)[O-])cc1